Computed positions (Å), relaxed positions (Å), forces (kJ/mol/Å, ±0.9) and work on the way back, half of force times distance (kJ/mol), a distorted molecule. Atoms in the order of the SMILES, hydrogens last

CC(=O)N/C=C/C=C\C=C/O:

22
positions, relaxed positions, forces, work
C 3.222 -1.847 -2.209 3.158 -1.796 -2.211 -436.0 494.3 -205.7 26.8
C 2.745 -1.274 -0.870 2.761 -1.299 -0.845 85.8 -96.6 31.8 2.3
O 3.570 -1.221 0.038 3.547 -1.209 0.074 -115.8 36.1 -34.5 0.9
N 1.410 -0.893 -0.742 1.441 -0.933 -0.717 178.7 -8.5 146.9 4.8
C 0.914 -0.421 0.493 0.926 -0.407 0.458 -36.8 34.3 -156.5 2.8
C -0.347 0.013 0.601 -0.359 -0.049 0.615 -161.7 -48.8 -66.6 2.0
C -0.913 0.490 1.840 -0.858 0.480 1.867 133.0 9.0 117.4 5.2
C -2.155 0.954 2.108 -2.111 0.936 2.081 226.5 -106.4 -70.1 6.9
C -3.135 1.010 1.117 -3.161 1.088 1.071 -228.8 227.0 -343.2 19.7
C -3.003 1.699 -0.107 -3.013 1.706 -0.109 -281.4 -207.8 163.7 0.5
O -1.921 2.255 -0.549 -1.880 2.275 -0.585 301.5 87.1 -10.2 7.2
H 3.704 -0.955 -2.717 3.752 -1.024 -2.698 5.4 -113.6 58.9 4.6
H 2.318 -1.993 -2.928 2.306 -2.036 -2.843 145.1 -39.2 120.9 5.1
H 3.833 -2.634 -2.112 3.785 -2.674 -2.091 199.9 -263.0 36.1 0.8
H 0.805 -1.004 -1.516 0.833 -1.028 -1.511 -50.6 -5.7 -48.5 -0.8
H 1.605 -0.293 1.286 1.662 -0.313 1.243 70.9 -23.0 34.0 1.5
H -1.056 -0.114 -0.251 -1.059 -0.171 -0.204 68.7 12.8 58.1 0.9
H -0.203 0.434 2.685 -0.169 0.467 2.703 -38.1 18.7 -37.9 -0.7
H -2.327 1.203 3.106 -2.376 1.215 3.094 -64.0 34.1 133.9 1.0
H -4.173 0.848 1.368 -4.162 0.764 1.322 -5.8 -32.6 4.8 1.2
H -3.849 1.807 -0.869 -3.837 1.827 -0.797 109.6 -26.1 144.0 5.6
H -1.173 2.136 0.100 -1.188 2.182 0.081 -106.3 18.1 -77.2 1.9

Sum of the work: 100.3 kJ/mol. Energy above the relaxed shape: 100.0 kJ/mol